# Heats of reaction (calculated, gas phase, 298.15 K, machine-learned potential, ±0.6 kcal/mol)

| reaction | reaction enthalpy (kcal/mol) | Gibbs energy of reaction (kcal/mol) | log10 K |
| --- | --- | --- | --- |
| NCC1NC1CF + ClCl → NCC1(Cl)NC1CF + Cl | -30.3 | -29.8 | 21.8 |